**Reaction enthalpies from bond strengths, computed (isolated molecules, 298.15 K, bond dissociation enthalpies in kcal/mol, ±0.6 kcal/mol)**

CC(C)c1ccc(Br)nn1 + S → CC(C)c1ccc(S)nn1 + Br: ΔH -4.6 kcal/mol
  broken: C-Br in CC(C)c1ccc(Br)nn1 77.7, S-H in S 90.9
  formed: C-S in CC(C)c1ccc(S)nn1 86.0, Br-H in Br 87.2

CC(C)c1ccc(C(C)(C)C)nn1 + S → CC(C)c1ccc(S)nn1 + CC(C)C: ΔH 5.7 kcal/mol
  broken: C-C in CC(C)c1ccc(C(C)(C)C)nn1 97.6, S-H in S 90.9
  formed: C-S in CC(C)c1ccc(S)nn1 86.0, C-H in CC(C)C 96.8

CC(C)c1ccc(C(C)C)nn1 + ClCl → CC(C)c1cc(Cl)c(C(C)C)nn1 + Cl: ΔH -28.7 kcal/mol
  broken: C-H in CC(C)c1ccc(C(C)C)nn1 110.1, Cl-Cl in ClCl 57.8
  formed: C-Cl in CC(C)c1cc(Cl)c(C(C)C)nn1 93.6, H-Cl in Cl 103.0

CC(C)c1ccc(C(F)(F)F)nn1 + ClCl → CC(C)c1nnc(C(F)(F)F)cc1Cl + Cl: ΔH -27.6 kcal/mol
  broken: C-H in CC(C)c1ccc(C(F)(F)F)nn1 111.4, Cl-Cl in ClCl 57.8
  formed: C-Cl in CC(C)c1nnc(C(F)(F)F)cc1Cl 93.8, H-Cl in Cl 103.0

CC(C)c1ccc(C=O)nn1 + C → CC=O + CC(C)c1cccnn1: ΔH 6.7 kcal/mol
  broken: C-C in CC(C)c1ccc(C=O)nn1 95.3, C-H in C 104.7
  formed: C-C in CC=O 84.4, C-H in CC(C)c1cccnn1 108.9

CC(C)c1ccc(Cc2ccccc2)nn1 + ClCl → CC(C)Cl + Clc1ccc(Cc2ccccc2)nn1: ΔH -21.0 kcal/mol
  broken: C-C in CC(C)c1ccc(Cc2ccccc2)nn1 99.3, Cl-Cl in ClCl 57.8
  formed: C-Cl in CC(C)Cl 85.3, C-Cl in Clc1ccc(Cc2ccccc2)nn1 92.8